# Bond strengths (computed, isolated molecules, 298.15 K, from a machine-learned potential, ±2 kJ/mol)

## Nc1cc(CO)c(Br)[nH]1

bond  radicals formed               bond dissociation enthalpy (kJ/mol)
C-N   [NH2] + OCc1c[c][nH]c1Br      456
C-C   Nc1c[c]c(Br)[nH]1 + [CH2]O    449
C-O   [CH2]c1cc(N)[nH]c1Br + [OH]   341
C-Br  Nc1cc(CO)[c][nH]1 + [Br]      363
N-H   [NH]c1cc(CO)c(Br)[nH]1 + [H]  330
C-H   Nc1[c]c(CO)c(Br)[nH]1 + [H]   501
C-H   Nc1cc([CH]O)c(Br)[nH]1 + [H]  358
O-H   Nc1cc(C[O])c(Br)[nH]1 + [H]   443
N-H   NC1=CC(CO)=C(Br)[N]1 + [H]    312

## Nc1cc(Cl)c2occc2n1

bond  radicals formed              bond dissociation enthalpy (kJ/mol)
C-N   [NH2] + Clc1c[c]nc2ccoc12    439
C-Cl  Nc1c[c]c2occc2n1 + [Cl]      404
N-H   [NH]c1cc(Cl)c2occc2n1 + [H]  395
C-H   Nc1[c]c(Cl)c2occc2n1 + [H]   481
C-H   Nc1cc(Cl)c2o[c]cc2n1 + [H]   500
C-H   Nc1cc(Cl)c2oc[c]c2n1 + [H]   506

## Nc1cc(F)ccc1S(N)(=O)=O

bond  radicals formed                  bond dissociation enthalpy (kJ/mol)
C-N   [NH2] + NS(=O)(=O)c1[c]cc(F)cc1  463
C-F   Nc1c[c]ccc1S(N)(=O)=O + [F]      530
C-S   Nc1[c]ccc(F)c1 + N[S](=O)=O      376
N-S   Nc1cc(F)ccc1[S](=O)=O + [NH2]    325
N-H   [NH]c1cc(F)ccc1S(N)(=O)=O + [H]  409
C-H   Nc1[c]c(F)ccc1S(N)(=O)=O + [H]   487
C-H   Nc1cc(F)[c]cc1S(N)(=O)=O + [H]   488
C-H   Nc1cc(F)c[c]c1S(N)(=O)=O + [H]   482
N-H   [NH]S(=O)(=O)c1ccc(F)cc1N + [H]  452

## Nc1cc(NC(=O)CCCl)c(NO)nc1NO

bond  radicals formed                         bond dissociation enthalpy (kJ/mol)
C-N   [NH2] + O=C(CCCl)Nc1c[c]c(NO)nc1NO      441
C-N   Nc1c[c]c(NO)nc1NO + [NH]C(=O)CCCl       470
C-N   [NH]c1cc(N)c(NO)nc1NO + O=[C]CCCl       325
C-C   Nc1cc(N[C]=O)c(NO)nc1NO + [CH2]CCl      366
C-C   [CH2]C(=O)Nc1cc(N)c(NO)nc1NO + [CH2]Cl  354
C-Cl  [CH2]CC(=O)Nc1cc(N)c(NO)nc1NO + [Cl]    355
C-N   Nc1cc(NC(=O)CCCl)[c]nc1NO + [NH]O       351
N-O   [NH]c1nc(NO)c(N)cc1NC(=O)CCCl + [OH]    156
C-N   Nc1[c]nc(NO)c(NC(=O)CCCl)c1 + [NH]O     350
N-O   [NH]c1nc(NO)c(NC(=O)CCCl)cc1N + [OH]    168
N-H   [NH]c1cc(NC(=O)CCCl)c(NO)nc1NO + [H]    347
C-H   Nc1[c]c(NC(=O)CCCl)c(NO)nc1NO + [H]     476
N-H   Nc1cc([N]C(=O)CCCl)c(NO)nc1NO + [H]     358
C-H   Nc1cc(NC(=O)[CH]CCl)c(NO)nc1NO + [H]    395
C-H   Nc1cc(NC(=O)C[CH]Cl)c(NO)nc1NO + [H]    412
N-H   Nc1cc(NC(=O)CCCl)c([N]O)nc1NO + [H]     288
O-H   Nc1cc(NC(=O)CCCl)c(N[O])nc1NO + [H]     281
N-H   Nc1cc(NC(=O)CCCl)c(NO)nc1[N]O + [H]     294
O-H   Nc1cc(NC(=O)CCCl)c(NO)nc1N[O] + [H]     288